Isomers, calculated (isolated molecules, 298.15 K)

C5H11NO4S (±0.02 eV)

{"isomer": "CS(=O)(=O)[C@@H]1CN(O)CCO1", "relative_enthalpy_ev": 2.302}
{"isomer": "COC[C@@H](N[S@@](C)=O)C(=O)O", "relative_enthalpy_ev": 0.716}
{"isomer": "CS(=O)(=O)N1CCO[C@@H](O)C1", "relative_enthalpy_ev": 0.501}
{"isomer": "CC(=O)CNS(=O)(=O)CCO", "relative_enthalpy_ev": 0.290}
{"isomer": "C[C@@H](N)C(=O)OCS(C)(=O)=O", "relative_enthalpy_ev": 0.149}
{"isomer": "CCOC(=O)[C@@H](N)S(C)(=O)=O", "relative_enthalpy_ev": 0.000}

C15H18O6 (±0.013 eV)

{"isomer": "COC(=O)[C@@H]1COC[C@@]1(CCO)OC(=O)c1ccccc1", "relative_enthalpy_ev": 0.035}
{"isomer": "COC(=O)[C@@H]1COC[C@]1(CCO)OC(=O)c1ccccc1", "relative_enthalpy_ev": 0.000}

C4H6BNO3 (±0.008 eV)

{"isomer": "N#C/C=C\\OCB(O)O", "relative_enthalpy_ev": 0.042}
{"isomer": "N#C/C=C/OCB(O)O", "relative_enthalpy_ev": 0.000}

C17H22N2O (±0.04 eV)

{"isomer": "CCN1[C@@H](C)CC[C@@]1(C#Cc1ccccc1C)/C=N/O", "relative_enthalpy_ev": 3.354}
{"isomer": "NNc1cc2ccccc2c2c1[C@@H](CCO)CCCC2", "relative_enthalpy_ev": 0.935}
{"isomer": "CC(=O)c1c(C(C)(C)C)ccc2cc(N(C)C)cnc12", "relative_enthalpy_ev": 0.371}
{"isomer": "NC(=O)c1ccc2c(c1/C=C/[C@@H]1CCCN1)CCCC2", "relative_enthalpy_ev": 0.000}